# Geometry and vibrations of CC(C)(C)c1ccnc(Cc2ccccc2)n1, C15H18N2 (computed, isolated molecules, Å, at the energy minimum)

Harmonic vibrations (cm^-1): 15, 19, 32, 57, 117, 162, 169, 227, 240, 270, 284, 310, 316, 322, 340, 382, 394, 410, 444, 471, 496, 542, 560, 617, 628, 700, 710, 720, 772, 805, 838, 848, 858, 872, 917, 938, 951, 957, 964, 966, 987, 1004, 1007, 1011, 1019, 1050, 1051, 1052, 1094, 1126, 1164, 1174, 1197, 1199, 1216, 1226, 1246, 1271, 1293, 1325, 1332, 1350, 1363, 1393, 1396, 1426, 1428, 1475, 1483, 1483, 1489, 1496, 1498, 1506, 1512, 1531, 1531, 1600, 1622, 1633, 1652, 3029, 3030, 3034, 3074, 3103, 3105, 3107, 3112, 3128, 3135, 3135, 3172, 3174, 3177, 3187, 3195, 3206, 3229
Zero-point energy: 782.9 kJ/mol
Entropy at 298.15 K (vibrations below 60 cm^-1 counted as 60): 520.1 J/(mol K)
Rotational constants (GHz): 0.852, 0.283, 0.245

35
CC(C)(C)c1ccnc(Cc2ccccc2)n1 C15H18N2
C 1.3564 3.4581 1.3178
C 0.3950 2.5709 0.5346
C -0.1682 3.3567 -0.6526
C -0.7558 2.1361 1.4478
C 1.0731 1.3191 0.0085
C 2.3976 0.9814 0.2696
C 2.8681 -0.2060 -0.2703
N 2.1126 -1.0151 -1.0116
C 0.8544 -0.6068 -1.2093
C -0.0482 -1.5199 -1.9929
C -0.8203 -2.4144 -1.0531
C -0.2925 -3.6406 -0.6516
C -0.9819 -4.4459 0.2483
C -2.2071 -4.0314 0.7592
C -2.7378 -2.8070 0.3668
C -2.0464 -2.0030 -0.5325
N 0.3075 0.5137 -0.7389
H 1.7502 2.9485 2.1978
H 0.8274 4.3477 1.6590
H 2.1947 3.7847 0.7013
H -0.8637 2.7423 -1.2198
H -0.6913 4.2430 -0.2919
H 0.6314 3.6796 -1.3205
H -1.2889 3.0142 1.8140
H -1.4528 1.5008 0.9047
H -0.3809 1.5793 2.3076
H 3.0433 1.6067 0.8647
H 3.8901 -0.5231 -0.1042
H 0.5609 -2.1195 -2.6657
H -0.7379 -0.9106 -2.5740
H 0.6644 -3.9592 -1.0440
H -0.5643 -5.3972 0.5472
H -2.7452 -4.6582 1.4561
H -3.6899 -2.4784 0.7597
H -2.4543 -1.0464 -0.8318